Calculated electron affinities of radicals (gas phase, 298.15 K, ±0.5 kcal/mol)

radical	anion	electron affinity (kcal/mol)
[NH]Cc1cc(O)ccn1	[NH-]Cc1cc(O)ccn1	26.5
[CH2]C(=O)OC(Br)CC	[CH2-]C(=O)OC(Br)CC	53.9
NCc1cc([O])ccn1	NCc1cc([O-])ccn1	71.3